Calculated electron affinities of radicals (isolated molecules, 298.15 K, machine-learned potential, ±0.5 kcal/mol):

radical: anion; electron affinity (kcal/mol)
- [CH2]S(=O)CC#CCC: [CH2-]S(=O)CC#CCC; 41.5
- CCC#C[CH]S(C)=O: CCC#C[CH-]S(C)=O; 41.7
- [CH2]C(=O)OCC#CCC: [CH2-]C(=O)OCC#CCC; 42.2
- CCC#C[CH]S(C)(=O)=O: CCC#C[CH-]S(C)(=O)=O; 50.8
- [CH2]S(=O)(=O)CC#CCC: [CH2-]S(=O)(=O)CC#CCC; 54.1